## Enthalpies of isomers of C6H11N5O2 (calculated, isolated molecules, 298.15 K, ±0.6 kcal/mol)

| isomer | relative enthalpy (kcal/mol) |
| --- | --- |
| CCC(=O)N[C@H](CO)n1cnnn1 | 0.0 |
| CC(=O)NC[C@H](C)Oc1nn[nH]n1 | 2.4 |
| CC(C)OCn1nnc(C(N)=O)n1 | 2.7 |
| CC(=O)Nc1c(NN)cnn1CO | 10.5 |
| CC(C)/C(CNc1nnon1)=N/O | 72.8 |